Enthalpies of homolysis, calculated (isolated molecules, 298.15 K, ±2 kJ/mol)

O=[N+]([O-])c1c[nH]c2ccccc12:

bond: radicals formed; enthalpy of homolysis (kJ/mol)
C-H: O=[N+]([O-])c1[c][nH]c2ccccc12 + hydrogen atom, [H]; 510
N-H: O=[N+]([O-])C1=C[N]c2ccccc21 + hydrogen atom, [H]; 399
C-H: O=[N+]([O-])c1c[nH]c2[c]cccc12 + hydrogen atom, [H]; 477
C-H: O=[N+]([O-])c1c[nH]c2c[c]ccc12 + hydrogen atom, [H]; 474
C-H: O=[N+]([O-])c1c[nH]c2cc[c]cc12 + hydrogen atom, [H]; 474
C-H: O=[N+]([O-])c1c[nH]c2ccc[c]c12 + hydrogen atom, [H]; 481
C-N: O=[N+][O-] + [c]1c[nH]c2ccccc12; 340

O=[N+]([O-])c1ccc(-c2c[nH]c3ccccc23)cc1:

C-C: O=[N+]([O-])c1cc[c]cc1 + [c]1c[nH]c2ccccc12; 532
C-H: O=[N+]([O-])c1[c]cc(-c2c[nH]c3ccccc23)cc1 + hydrogen atom, [H]; 482
C-H: O=[N+]([O-])c1c[c]c(-c2c[nH]c3ccccc23)cc1 + hydrogen atom, [H]; 472
C-H: O=[N+]([O-])c1ccc(-c2[c][nH]c3ccccc23)cc1 + hydrogen atom, [H]; 499
N-H: O=[N+]([O-])c1ccc(C2=C[N]c3ccccc32)cc1 + hydrogen atom, [H]; 374
C-H: O=[N+]([O-])c1ccc(-c2c[nH]c3[c]cccc23)cc1 + hydrogen atom, [H]; 475
C-H: O=[N+]([O-])c1ccc(-c2c[nH]c3c[c]ccc23)cc1 + hydrogen atom, [H]; 474
C-H: O=[N+]([O-])c1ccc(-c2c[nH]c3cc[c]cc23)cc1 + hydrogen atom, [H]; 474
C-H: O=[N+]([O-])c1ccc(-c2c[nH]c3ccc[c]c23)cc1 + hydrogen atom, [H]; 470
C-N: O=[N+][O-] + [c]1ccc(-c2c[nH]c3ccccc23)cc1; 313

OCc1c[nH]c2ccccc12:

C-O: hydroxyl radical, [OH] + [CH2]c1c[nH]c2ccccc12; 341
C-C: [CH2]O + [c]1c[nH]c2ccccc12; 448
O-H: [O]Cc1c[nH]c2ccccc12 + hydrogen atom, [H]; 442
C-H: O[CH]c1c[nH]c2ccccc12 + hydrogen atom, [H]; 356
C-H: OCc1[c][nH]c2ccccc12 + hydrogen atom, [H]; 499
N-H: OCC1=C[N]c2ccccc21 + hydrogen atom, [H]; 384
C-H: OCc1c[nH]c2[c]cccc12 + hydrogen atom, [H]; 474
C-H: OCc1c[nH]c2c[c]ccc12 + hydrogen atom, [H]; 472
C-H: OCc1c[nH]c2cc[c]cc12 + hydrogen atom, [H]; 473
C-H: OCc1c[nH]c2ccc[c]c12 + hydrogen atom, [H]; 475

[SiH3]c1c[nH]c2ccccc12:

C-Si: [SiH3] + [c]1c[nH]c2ccccc12; 455
Si-H: [SiH2]c1c[nH]c2ccccc12 + hydrogen atom, [H]; 379
C-H: [SiH3]c1[c][nH]c2ccccc12 + hydrogen atom, [H]; 496
N-H: [SiH3]C1=C[N]c2ccccc21 + hydrogen atom, [H]; 392
C-H: [SiH3]c1c[nH]c2[c]cccc12 + hydrogen atom, [H]; 474
C-H: [SiH3]c1c[nH]c2c[c]ccc12 + hydrogen atom, [H]; 473
C-H: [SiH3]c1c[nH]c2cc[c]cc12 + hydrogen atom, [H]; 473
C-H: [SiH3]c1c[nH]c2ccc[c]c12 + hydrogen atom, [H]; 473